Calculated bonds broken and formed (gas phase, 298.15 K, bond dissociation enthalpies in kcal/mol, machine-learned potential, ±0.5 kcal/mol):

C=CCC(=O)C(C)=O + chlorine (ClCl) -> hydrogen chloride (Cl) + C=CCC(=O)C(=O)CCl
Broken: H-C in C=CCC(=O)C(C)=O 94.9, Cl-Cl in chlorine (ClCl) 57.8
Formed: H-Cl in hydrogen chloride (Cl) 103.0, C-Cl in C=CCC(=O)C(=O)CCl 73.2
ΔH = 152.7 - 176.2 = -23.5 kcal/mol